## Electron affinities of radicals, calculated (gas phase, 298.15 K, ±2 kJ/mol)

radical: anion; electron affinity (kJ/mol)
- CC[C](C(=O)NCC(F)(F)F)C(=O)OC: CC[C-](C(=O)NCC(F)(F)F)C(=O)OC; 267.5
- CCC(C(=O)[N]CC(F)(F)F)C(=O)OC: CCC(C(=O)[N-]CC(F)(F)F)C(=O)OC; 335.9
- CC[C](C(=O)NCCO)C1CC1: CC[C-](C(=O)NCCO)C1CC1; 171.6
- CCC(C(=O)[N]CCO)C1CC1: CCC(C(=O)[N-]CCO)C1CC1; 305.3
- CCC(C(=O)NCC[O])C1CC1: CCC(C(=O)NCC[O-])C1CC1; 244.1
- CC[C](C(=O)NCc1ccccc1)N(C)C: CC[C-](C(=O)NCc1ccccc1)N(C)C; 132.4
- CCC(C(=O)[N]Cc1ccccc1)N(C)C: CCC(C(=O)[N-]Cc1ccccc1)N(C)C; 293.2
- CC[C](CC#N)C(=O)NCO: CC[C-](CC#N)C(=O)NCO; 217.1
- CCC([CH]C#N)C(=O)NCO: CCC([CH-]C#N)C(=O)NCO; 203.4
- CCC(CC#N)C(=O)[N]CO: CCC(CC#N)C(=O)[N-]CO; 335.9
- CCC(CC#N)C(=O)NC[O]: CCC(CC#N)C(=O)NC[O-]; 272.7
- CC[C](CC(=O)O)C(=O)NCN: CC[C-](CC(=O)O)C(=O)NCN; 220.2
- CCC([CH]C(=O)O)C(=O)NCN: CCC([CH-]C(=O)O)C(=O)NCN; 222.5
- CCC(CC([O])=O)C(=O)NCN: CCC(CC(=O)[O-])C(=O)NCN; 394.9
- CCC(CC(=O)O)C(=O)[N]CN: CCC(CC(=O)O)C(=O)[N-]CN; 357.5
- CC[C](CC(=O)OC)C(=O)NCS(C)(=O)=O: CC[C-](CC(=O)OC)C(=O)NCS(C)(=O)=O; 212.5
- CCC([CH]C(=O)OC)C(=O)NCS(C)(=O)=O: CCC([CH-]C(=O)OC)C(=O)NCS(C)(=O)=O; 251.7
- CCC(CC(=O)OC)C(=O)[N]CS(C)(=O)=O: CCC(CC(=O)OC)C(=O)[N-]CS(C)(=O)=O; 351.7
- CCC(CC(=O)OC)C(=O)N[CH]S(C)(=O)=O: CCC(CC(=O)OC)C(=O)N[CH-]S(C)(=O)=O; 207.8
- [CH2]S(=O)(=O)CNC(=O)C(CC)CC(=O)OC: [CH2-]S(=O)(=O)CNC(=O)C(CC)CC(=O)OC; 257.2